Effects of one substituent, computed (gas phase, 298.15 K, machine-learned potential, ±0.5 kcal/mol)

**Bond dissociation enthalpy**

substituent: molecule | product | bond dissociation enthalpy (kcal/mol)
tert-butyl: CC(C)(C)c1cccc(NCC2CC2)c1 | CC(C)(C)c1cccc([NH])c1 + [CH2]C1CC1 | 70.5
aminomethyl: NCc1cccc(NCC2CC2)c1 | [NH]c1cccc(CN)c1 + [CH2]C1CC1 | 70.6
isopropyl: CC(C)c1cccc(NCC2CC2)c1 | CC(C)c1cccc([NH])c1 + [CH2]C1CC1 | 70.7
ethyl: CCc1cccc(NCC2CC2)c1 | CCc1cccc([NH])c1 + [CH2]C1CC1 | 70.7
H: c1ccc(NCC2CC2)cc1 | [NH]c1ccccc1 + [CH2]C1CC1 | 70.9
hydroxymethyl: OCc1cccc(NCC2CC2)c1 | [NH]c1cccc(CO)c1 + [CH2]C1CC1 | 71.1
vinyl: C=Cc1cccc(NCC2CC2)c1 | C=Cc1cccc([NH])c1 + [CH2]C1CC1 | 71.2
phenyl: c1ccc(-c2cccc(NCC3CC3)c2)cc1 | [NH]c1cccc(-c2ccccc2)c1 + [CH2]C1CC1 | 71.3
acetamido: CC(=O)Nc1cccc(NCC2CC2)c1 | CC(=O)Nc1cccc([NH])c1 + [CH2]C1CC1 | 71.6
acetoxy: CC(=O)Oc1cccc(NCC2CC2)c1 | CC(=O)Oc1cccc([NH])c1 + [CH2]C1CC1 | 71.7
ethynyl: C#Cc1cccc(NCC2CC2)c1 | C#Cc1cccc([NH])c1 + [CH2]C1CC1 | 71.9
carbamoyl: NC(=O)c1cccc(NCC2CC2)c1 | [NH]c1cccc(C(N)=O)c1 + [CH2]C1CC1 | 71.9
acetyl: CC(=O)c1cccc(NCC2CC2)c1 | CC(=O)c1cccc([NH])c1 + [CH2]C1CC1 | 72.0
fluoro: Fc1cccc(NCC2CC2)c1 | [NH]c1cccc(F)c1 + [CH2]C1CC1 | 72.1
methoxycarbonyl: COC(=O)c1cccc(NCC2CC2)c1 | COC(=O)c1cccc([NH])c1 + [CH2]C1CC1 | 72.2
chloro: Clc1cccc(NCC2CC2)c1 | [NH]c1cccc(Cl)c1 + [CH2]C1CC1 | 72.2
bromo: Brc1cccc(NCC2CC2)c1 | [NH]c1cccc(Br)c1 + [CH2]C1CC1 | 72.2
carboxy: O=C(O)c1cccc(NCC2CC2)c1 | [NH]c1cccc(C(=O)O)c1 + [CH2]C1CC1 | 72.5
formyl: O=Cc1cccc(NCC2CC2)c1 | [NH]c1cccc(C=O)c1 + [CH2]C1CC1 | 72.7
nitro: O=[N+]([O-])c1cccc(NCC2CC2)c1 | [NH]c1cccc([N+](=O)[O-])c1 + [CH2]C1CC1 | 73.7

substituent: molecule | product | bond dissociation enthalpy (kcal/mol)
H: Fc1ncccn1 | Fc1n[c]ccn1 + [H] | 108.0
vinyl: C=Cc1ccnc(F)n1 | C=Cc1c[c]nc(F)n1 + [H] | 108.2
ethynyl: C#Cc1ccnc(F)n1 | C#Cc1c[c]nc(F)n1 + [H] | 108.5
acetyl: CC(=O)c1ccnc(F)n1 | CC(=O)c1c[c]nc(F)n1 + [H] | 108.5
methoxycarbonyl: COC(=O)c1ccnc(F)n1 | COC(=O)c1c[c]nc(F)n1 + [H] | 108.6
methylsulfonyl: CS(=O)(=O)c1ccnc(F)n1 | CS(=O)(=O)c1c[c]nc(F)n1 + [H] | 108.7
carbamoyl: NC(=O)c1ccnc(F)n1 | NC(=O)c1c[c]nc(F)n1 + [H] | 108.8
cyano: N#Cc1ccnc(F)n1 | N#Cc1c[c]nc(F)n1 + [H] | 109.0
fluoro: Fc1ccnc(F)n1 | Fc1c[c]nc(F)n1 + [H] | 109.5

**Deprotonation enthalpy**

substituent: molecule | product | deprotonation enthalpy (kcal/mol)
formyl: CS(=O)CC=O | CS(=O)[CH-]C=O | 339.9
cyano: CS(=O)CC#N | CS(=O)[CH-]C#N | 344.8
4-pyridyl: CS(=O)Cc1ccncc1 | CS(=O)[CH-]c1ccncc1 | 350.7
carbamoyl: CS(=O)CC(N)=O | CS(=O)[CH-]C(N)=O | 352.4
trifluoromethyl: CS(=O)CC(F)(F)F | CS(=O)[CH-]C(F)(F)F | 353.9
4-fluorophenyl: CS(=O)Cc1ccc(F)cc1 | CS(=O)[CH-]c1ccc(F)cc1 | 359.7
phenyl: CS(=O)Cc1ccccc1 | CS(=O)[CH-]c1ccccc1 | 360.9
bromo: CS(=O)CBr | CS(=O)[CH-]Br | 361.2
carboxymethyl: CS(=O)CCC(=O)O | CS(=O)[CH-]CC(=O)O | 361.2
2-furyl: CS(=O)Cc1ccco1 | CS(=O)[CH-]c1ccco1 | 361.2
trimethylsilyl: CS(=O)C[Si](C)(C)C | CS(=O)[CH-][Si](C)(C)C | 363.4
isopropenyl: C=C(C)CS(C)=O | C=C(C)[CH-]S(C)=O | 363.6
fluoromethyl: CS(=O)CCF | CS(=O)[CH-]CF | 363.7
cyanomethyl: CS(=O)CCC#N | CS(=O)[CH-]CC#N | 363.9
4-aminophenyl: CS(=O)Cc1ccc(N)cc1 | CS(=O)[CH-]c1ccc(N)cc1 | 366.0
methoxymethyl: COCCS(C)=O | COC[CH-]S(C)=O | 368.5
2-oxopropyl: CC(=O)CCS(C)=O | CC(=O)C[CH-]S(C)=O | 371.1
propargyl: C#CCCS(C)=O | C#CC[CH-]S(C)=O | 373.0
cyclopropyl: CS(=O)CC1CC1 | CS(=O)[CH-]C1CC1 | 374.6
cyclobutyl: CS(=O)CC1CCC1 | CS(=O)[CH-]C1CCC1 | 375.1